Geometry and vibrations, calculated (isolated molecules, Å, at the energy minimum):

CN(C)CC(=N)OCCCl, C6H13ClN2O

Vibrational wavenumbers, cm⁻¹: 30, 55, 73, 113, 146, 190, 232, 256, 277, 315, 368, 397, 402, 457, 497, 585, 676, 708, 845, 893, 924, 928, 979, 1013, 1042, 1071, 1084, 1096, 1125, 1141, 1183, 1212, 1234, 1294, 1302, 1316, 1344, 1356, 1414, 1446, 1450, 1469, 1484, 1486, 1490, 1495, 1506, 1511, 1520, 1719, 2954, 2958, 2972, 3067, 3075, 3082, 3087, 3101, 3129, 3134, 3138, 3180, 3478
Zero-point energy: 517.4 kJ/mol
Entropy at 298.15 K (vibrations below 60 cm^-1 counted as 60): 446.6 J/(mol K)
Rotational constants (GHz): 2.220, 0.500, 0.463

23
CN(C)CC(=N)OCCCl
H 0.80 -0.03 -1.48
N -1.21 0.14 1.08
C -0.13 -0.45 -1.07
O -0.43 1.75 -0.34
C -0.91 2.74 0.56
H 0.08 1.97 2.31
C -0.64 0.47 0.01
H -0.86 -2.69 -2.26
H -0.86 -0.45 -1.88
H 0.91 -2.57 -2.37
H -0.42 3.67 2.42
H 1.21 -1.21 1.04
Cl 1.63 3.42 1.30
H 1.31 -2.93 0.63
H -1.91 2.47 0.90
H 2.14 -1.73 -0.38
H -0.94 3.66 -0.01
N 0.03 -1.81 -0.58
C 0.07 -2.75 -1.69
H 0.16 -3.76 -1.29
C -0.01 2.90 1.77
C 1.24 -1.92 0.22
H -1.27 -0.87 1.10

CC/C=N\C(C)=O, C5H9NO

Vibrational wavenumbers, cm⁻¹: 44, 51, 102, 174, 190, 237, 386, 461, 490, 648, 668, 803, 811, 901, 929, 1009, 1031, 1068, 1109, 1178, 1239, 1293, 1341, 1396, 1413, 1427, 1475, 1483, 1491, 1507, 1517, 1723, 1764, 3045, 3048, 3053, 3093, 3108, 3125, 3127, 3139, 3172
Zero-point energy: 354.5 kJ/mol
Entropy at 298.15 K (vibrations below 60 cm^-1 counted as 60): 378.8 J/(mol K)
Rotational constants (GHz): 4.944, 1.699, 1.508

16
CC/C=N\C(C)=O
H -1.87 -2.71 -0.83
H 1.65 0.02 -1.61
H -2.31 -1.02 -0.98
H -2.69 -1.90 0.52
C -1.97 -1.78 -0.28
H 2.48 1.73 0.33
H 1.55 0.93 1.60
C 0.44 1.24 -0.23
H 1.26 2.63 1.22
C 1.50 1.66 0.79
H -0.52 1.13 0.27
O -0.41 -1.32 1.48
H 0.34 2.01 -1.00
N 0.36 -1.20 -0.68
C 0.84 -0.04 -0.89
C -0.64 -1.39 0.29